Calculated positions (Å) and forces (eV/Å, ±0.009), a distorted molecule. Atoms in the order of the SMILES, hydrogens last

O=C(O)CCOC(=O)OCC1CCC1

Energy above the relaxed shape: 0.600 eV

28
positions, forces
O -3.455 -2.319 2.834 -0.129 0.187 -0.519
C -3.289 -2.676 1.698 0.668 -0.096 -1.096
O -3.070 -3.962 1.362 -0.052 -0.213 0.205
C -3.262 -1.830 0.392 -5.794 3.897 7.194
C -2.911 -0.369 0.823 0.445 -0.936 -1.052
O -1.517 -0.323 1.162 0.128 0.191 0.068
C -0.689 -0.310 0.116 -0.054 0.056 0.043
O -1.020 -0.310 -1.043 0.007 -0.020 0.007
O 0.554 -0.302 0.581 0.046 -0.012 -0.014
C 1.581 -0.249 -0.430 0.003 0.001 0.030
C 1.827 1.161 -0.887 0.007 0.014 0.012
C 3.070 1.408 -1.771 0.006 0.000 -0.024
C 3.277 2.741 -1.018 -0.022 0.002 0.013
C 2.404 2.177 0.125 0.004 0.001 -0.047
H -3.090 -4.465 2.186 -0.011 -0.077 0.016
H -4.369 -1.772 0.137 1.284 -0.289 -0.195
H -2.727 -2.192 -0.313 3.562 -2.404 -4.634
H -3.422 -0.017 1.714 -0.122 -0.394 -0.060
H -3.100 0.296 -0.015 0.027 0.114 0.028
H 1.298 -0.894 -1.260 0.001 -0.009 -0.010
H 2.463 -0.650 0.065 -0.002 -0.005 -0.004
H 0.933 1.558 -1.367 -0.013 0.001 -0.007
H 2.932 1.436 -2.849 0.001 0.002 0.017
H 3.861 0.696 -1.530 0.000 -0.001 -0.003
H 4.296 3.039 -0.783 0.002 -0.003 0.000
H 2.775 3.562 -1.528 0.006 -0.008 0.001
H 3.011 1.667 0.873 0.012 -0.006 0.020
H 1.712 2.848 0.626 -0.010 0.009 0.010